# Computed conformers of C(=C\[C@H]1CC[C@H]2c3nnccc3CC[C@H]2C1)/c1cn[nH]c1 (gas phase, atoms numbered as in the SMILES, hydrogens last, from a machine-learned potential, ±0.4 kJ/mol)

conformer	shape	relative energy (kJ/mol)
1	C1-C2-C3-C4 -3°; C2-C1-C17-C18 -3°; C2 on C3 equatorial; C7 on C6 axial; C14 on C15 equatorial	0.0
2	C1-C2-C3-C4 -119°; C2-C1-C17-C18 6°; C2 on C3 equatorial; C7 on C6 axial; C14 on C15 equatorial	1.5
3	C1-C2-C3-C4 -3°; C2-C1-C17-C18 170°; C2 on C3 equatorial; C7 on C6 axial; C14 on C15 equatorial	2.8
4	C1-C2-C3-C4 117°; C2-C1-C17-C18 -1°	16.5
5	C1-C2-C3-C4 -122°; C2-C1-C17-C18 -4°	19.8